**Conformers of O=C/C=C/C=C\[SiH3] (calculated, gas phase, atoms numbered as in the SMILES, hydrogens last, from a machine-learned potential, ±0.1 kcal/mol)**

conformer	shape	ΔE (kcal/mol)
1	O1-C2-C3-C4 180°; C3-C4-C5-C6 179°	0.00
2	O1-C2-C3-C4 0°; C3-C4-C5-C6 180°	2.15
3	O1-C2-C3-C4 -179°; C3-C4-C5-C6 -37°	3.03
4	O1-C2-C3-C4 -1°; C3-C4-C5-C6 -37°	4.81